Calculated vibrations (gas phase, harmonic):

CN(C)/C=C/C=C=O, C6H9NO:

Vibrational wavenumbers, cm⁻¹: 61, 96, 156, 183, 236, 244, 276, 339, 383, 453, 480, 524, 592, 673, 805, 874, 947, 1081, 1084, 1110, 1127, 1149, 1176, 1242, 1308, 1336, 1376, 1436, 1447, 1476, 1493, 1500, 1515, 1528, 1704, 2175, 2964, 2976, 3084, 3085, 3129, 3133, 3158, 3194, 3201
Zero-point energy: 368 kJ/mol
Entropy at 298.15 K (vibrations below 60 cm^-1 counted as 60): 389.5 J/(mol K)
Rotational constants (GHz): 7.005, 0.759, 0.699

CO/C=C/C=C=O, C5H6O2:

Vibrational wavenumbers, cm⁻¹: 81, 107, 172, 267, 279, 328, 349, 485, 563, 588, 685, 806, 940, 979, 1088, 1151, 1184, 1206, 1241, 1298, 1352, 1428, 1480, 1503, 1518, 1703, 2181, 3018, 3084, 3162, 3200, 3201, 3210
Zero-point energy: 262 kJ/mol
Entropy at 298.15 K (vibrations below 60 cm^-1 counted as 60): 357.9 J/(mol K)
Rotational constants (GHz): 10.081, 1.027, 0.938